Calculated geometry (isolated molecules, Å, at the energy minimum):

35
C13H19NO2
H -0.13 1.06 -3.66
C -0.85 0.20 -1.30
H -0.97 -2.97 3.54
C 0.41 -0.11 1.37
C 1.17 -0.60 2.43
C 0.53 3.03 -3.07
C -1.33 -1.67 1.87
C -0.77 3.73 -3.44
H 2.14 -0.17 2.63
H 1.29 1.05 -2.62
H -1.98 -2.22 -1.96
H -1.20 3.30 -4.34
H 2.96 -2.26 5.41
H -2.09 0.90 0.21
H 1.25 3.13 -3.89
H -0.60 4.79 -3.62
C 0.32 1.55 -2.79
C -0.85 -0.63 1.07
H 0.97 3.49 -2.19
O 1.32 -2.20 4.26
H -2.31 -2.09 1.65
O -0.40 -0.86 -2.03
C -0.60 -2.17 2.92
H 2.55 -0.63 4.83
N -0.52 1.38 -1.62
C -0.91 -2.16 -1.76
H -0.39 -2.83 -2.44
C 0.66 -1.64 3.21
H 3.28 -1.81 3.72
H -2.50 -0.73 -0.28
H 0.80 0.70 0.77
H -1.49 3.63 -2.63
C -1.67 -0.06 -0.07
H -0.71 -2.46 -0.74
C 2.60 -1.68 4.56
SMILES: CCC/N=C(/Cc1ccc(OC)cc1)OC

36
C12H24
H -2.07 -0.90 2.13
H -2.64 1.03 -0.92
H 1.25 -1.79 -1.12
H -4.75 0.78 0.34
H -3.62 1.79 1.24
C -3.79 0.78 0.86
H 1.33 0.38 1.00
H 2.31 -0.42 -2.60
C 1.53 -1.43 -0.12
H 3.00 2.90 -1.03
H 2.29 2.55 0.54
H -2.86 -0.64 -0.46
C 0.82 -2.29 0.93
C -2.66 0.36 -0.06
H 2.99 1.19 -2.85
C -1.12 -0.79 1.60
C -0.21 0.36 -0.50
H -1.15 -2.28 0.03
H 2.60 -1.59 -0.02
H 1.24 0.98 -2.74
H 1.24 -2.07 1.91
H 1.26 2.79 -0.86
C -1.28 0.36 0.59
H -1.08 -2.93 1.65
C 2.20 2.36 -0.53
H -0.25 1.34 -0.99
C 2.28 0.87 -0.84
H -0.48 -0.36 -1.27
H -3.88 0.12 1.72
H -1.18 1.30 1.15
H 1.06 -3.34 0.72
C -0.70 -2.13 1.01
C 1.23 0.07 -0.05
C 2.20 0.64 -2.34
H 3.26 0.52 -0.50
H -0.40 -0.51 2.37
SMILES: CC[C@H]1CCCC[C@@H](C(C)C)C1

13
C5H4N2O2
N -1.29 -2.27 -1.51
O -1.61 -0.83 -1.20
C 0.09 1.17 1.27
C -0.59 -0.26 -0.49
H 2.23 1.40 1.39
H -1.98 0.68 0.85
C 1.62 0.10 -0.20
O -2.07 -2.69 -2.25
C -0.94 0.55 0.59
H 2.63 -0.11 -0.54
H -0.13 1.82 2.11
N 0.64 -0.49 -0.89
C 1.40 0.94 0.88
SMILES: O=NOc1ccccn1

41
C11H23F3N2OSi
H 0.73 1.29 3.69
H 3.24 -1.46 -1.35
Si 1.39 0.14 -1.02
N -1.22 -1.68 -2.43
H 0.73 -2.34 -2.69
C -1.41 2.01 -0.71
C 2.38 1.72 -1.09
H -0.64 -0.70 3.92
H 1.24 -0.49 2.03
H -2.95 -0.73 2.96
H 0.01 0.61 -3.04
H -1.03 -1.16 -0.54
F -2.14 1.01 -1.25
N -0.74 -0.84 0.38
H 1.93 -2.21 -0.44
H -2.51 0.58 1.88
F -2.28 2.97 -0.37
C 0.10 0.24 0.40
H 1.58 -0.05 -3.39
O -0.68 1.67 0.31
C -2.11 -0.27 2.43
H -1.59 0.74 4.26
H -1.02 -2.07 2.06
H 0.03 -1.66 -4.15
C 0.82 0.47 1.74
C -1.57 -1.32 1.47
C 0.09 -1.54 -3.06
C -1.08 0.19 3.46
H 3.04 -1.10 0.36
H 1.74 2.58 -1.23
C 2.50 -1.30 -0.57
H -2.40 -1.85 1.00
H -0.40 2.02 2.57
C 0.02 1.07 2.89
H 1.66 1.14 1.55
H 3.09 1.67 -1.92
H -1.85 -0.96 -2.77
C 0.70 -0.18 -2.75
F -0.70 2.51 -1.76
H -1.64 -2.57 -2.68
H 2.96 1.87 -0.17
SMILES: C[Si](C)(CCN)[C@]1(OC(F)(F)F)CCCCCN1

29
C11H10FN5O2
C 1.99 0.13 0.01
C 3.51 1.93 0.88
C 1.02 2.18 0.83
H 3.12 -2.22 -1.35
H -4.55 -0.10 -1.21
H 3.87 -0.49 0.31
H 4.59 3.62 1.06
C 0.70 -0.34 -0.26
H 2.99 3.88 0.48
O 2.82 -2.00 -0.46
N -3.41 -1.81 -0.55
H -1.12 2.32 0.81
C -0.25 1.71 0.57
C -3.87 -3.08 -0.40
N 3.10 -0.62 -0.35
N -5.55 -1.95 -1.05
H 1.14 3.15 1.29
O 4.46 1.18 1.12
C 2.15 1.42 0.56
N 3.65 3.28 0.94
H -2.57 0.68 -0.21
F -3.05 -4.03 -0.01
N -5.12 -3.22 -0.67
C -4.54 -1.14 -0.96
C -2.10 -1.35 -0.31
H -1.38 -2.15 -0.23
H 0.60 -1.32 -0.70
C -0.42 0.43 0.03
C -1.78 -0.06 -0.19
SMILES: NC(=O)c1ccc(/C=C/n2cnnc2F)cc1NO